**Computed bond strengths (isolated molecules, 298.15 K, ±0.6 kcal/mol)**

Oc1cscn1

bond: radicals formed | bond dissociation enthalpy (kcal/mol)
- C-O: [OH] (hydroxyl radical) + [c]1cscn1 | 115.5
- O-H: [O]c1cscn1 + [H] (hydrogen atom) | 85.7
- C-H: Oc1[c]scn1 + [H] (hydrogen atom) | 120.7
- C-H: Oc1cs[c]n1 + [H] (hydrogen atom) | 112.8

CCCN=[N+]=[N-]

- C-C: [CH3] (methyl radical) + [CH2]CN=[N+]=[N-] | 90.7
- C-C: [CH2]C (ethyl radical) + [CH2]N=[N+]=[N-] | 81.1
- C-N: [CH2]CC + [N]=[N+]=[N-] | 72.5
- C-H: [CH2]CCN=[N+]=[N-] + [H] (hydrogen atom) | 101.9
- C-H: C[CH]CN=[N+]=[N-] + [H] (hydrogen atom) | 99.9
- C-H: CC[CH]N=[N+]=[N-] + [H] (hydrogen atom) | 91.1

O=Cc1cccc(C=CCC(=O)O)c1

- C-C: [CH]=O (formyl radical) + O=C(O)CC=Cc1c[c]ccc1 | 99.1
- C-C: O=Cc1c[c]ccc1 + [CH]=CCC(=O)O | 117.1
- C-C: [CH]=Cc1cccc(C=O)c1 + [CH2]C(=O)O | 96.9
- C-C: [CH2]C=Cc1cccc(C=O)c1 + O=[C]O | 73.4
- C-O: O=[C]CC=Cc1cccc(C=O)c1 + [OH] (hydroxyl radical) | 109.2
- C-H: O=[C]c1cccc(C=CCC(=O)O)c1 + [H] (hydrogen atom) | 91.0
- C-H: O=Cc1[c]ccc(C=CCC(=O)O)c1 + [H] (hydrogen atom) | 113.8
- C-H: O=Cc1c[c]cc(C=CCC(=O)O)c1 + [H] (hydrogen atom) | 113.0
- C-H: O=Cc1cc[c]c(C=CCC(=O)O)c1 + [H] (hydrogen atom) | 112.4
- C-H: O=Cc1cccc([C]=CCC(=O)O)c1 + [H] (hydrogen atom) | 105.0
- C-H: O=Cc1cccc(C=[C]CC(=O)O)c1 + [H] (hydrogen atom) | 110.0
- C-H: O=Cc1cccc(C=C[CH]C(=O)O)c1 + [H] (hydrogen atom) | 77.5
- O-H: [O]C(=O)CC=Cc1cccc(C=O)c1 + [H] (hydrogen atom) | 109.9
- C-H: O=Cc1[c]c(C=CCC(=O)O)ccc1 + [H] (hydrogen atom) | 113.2

CCc1ccc(C(C)=O)cc1

- C-C: [CH3] (methyl radical) + [CH2]c1ccc(C(C)=O)cc1 | 76.8
- C-C: [CH2]C (ethyl radical) + CC(=O)c1cc[c]cc1 | 102.7
- C-C: CCc1cc[c]cc1 + C[C]=O (acetyl radical) | 98.4
- C-C: CCc1ccc([C]=O)cc1 + [CH3] (methyl radical) | 84.7
- C-H: [CH2]Cc1ccc(C(C)=O)cc1 + [H] (hydrogen atom) | 101.8
- C-H: C[CH]c1ccc(C(C)=O)cc1 + [H] (hydrogen atom) | 86.5
- C-H: CCc1[c]cc(C(C)=O)cc1 + [H] (hydrogen atom) | 112.6
- C-H: CCc1c[c]c(C(C)=O)cc1 + [H] (hydrogen atom) | 111.6
- C-H: [CH2]C(=O)c1ccc(CC)cc1 + [H] (hydrogen atom) | 96.7

C#Cc1ccc2ccc(C#C)nc2c1

- C-C: [C]#C + C#Cc1ccc2cc[c]cc2n1 | 139.6
- C-C: C#Cc1ccc2cc[c]nc2c1 + [C]#C | 132.1
- C-H: [C]#Cc1ccc2ccc(C#C)nc2c1 + [H] (hydrogen atom) | 131.2
- C-H: C#Cc1[c]cc2ccc(C#C)nc2c1 + [H] (hydrogen atom) | 114.3
- C-H: C#Cc1c[c]c2ccc(C#C)nc2c1 + [H] (hydrogen atom) | 113.2
- C-H: C#Cc1ccc2[c]cc(C#C)nc2c1 + [H] (hydrogen atom) | 112.8
- C-H: C#Cc1ccc2c[c]c(C#C)nc2c1 + [H] (hydrogen atom) | 114.1
- C-H: [C]#Cc1ccc2ccc(C#C)cc2n1 + [H] (hydrogen atom) | 133.5
- C-H: C#Cc1[c]c2nc(C#C)ccc2cc1 + [H] (hydrogen atom) | 116.4

c1ccc(Cc2ccc3cc[nH]c3c2)cc1

- C-C: [c]1ccccc1 (phenyl radical) + [CH2]c1ccc2cc[nH]c2c1 | 89.7
- C-C: [CH2]c1ccccc1 (benzyl radical) + [c]1ccc2cc[nH]c2c1 | 90.8
- C-H: [c]1ccc(Cc2ccc3cc[nH]c3c2)cc1 + [H] (hydrogen atom) | 112.8
- C-H: [c]1cccc(Cc2ccc3cc[nH]c3c2)c1 + [H] (hydrogen atom) | 112.4
- C-H: [c]1ccccc1Cc1ccc2cc[nH]c2c1 + [H] (hydrogen atom) | 112.5
- C-H: [CH](c1ccccc1)c1ccc2cc[nH]c2c1 + [H] (hydrogen atom) | 82.2
- C-H: [c]1cc2cc[nH]c2cc1Cc1ccccc1 + [H] (hydrogen atom) | 113.1
- C-H: [c]1cc(Cc2ccccc2)cc2[nH]ccc12 + [H] (hydrogen atom) | 112.9
- C-H: [c]1c[nH]c2cc(Cc3ccccc3)ccc12 + [H] (hydrogen atom) | 119.8
- C-H: [c]1cc2ccc(Cc3ccccc3)cc2[nH]1 + [H] (hydrogen atom) | 119.1
- N-H: C1=Cc2ccc(Cc3ccccc3)cc2[N]1 + [H] (hydrogen atom) | 91.6
- C-H: [c]1c(Cc2ccccc2)ccc2cc[nH]c12 + [H] (hydrogen atom) | 113.4

C1CCC2CNCCC3CCC32CC1

- C-H: [CH]1CCC2CNCCC3CCC32CC1 + [H] (hydrogen atom) | 97.4
- C-H: [CH]1CCCC23CCC2CCNCC3C1 + [H] (hydrogen atom) | 94.6
- C-H: [CH]1CCCCC23CCC2CCNCC13 + [H] (hydrogen atom) | 97.6
- C-H: C1CC[C]2CNCCC3CCC23CC1 + [H] (hydrogen atom) | 93.2
- C-H: [CH]1NCCC2CCC23CCCCCC13 + [H] (hydrogen atom) | 91.3
- N-H: C1CCC2C[N]CCC3CCC32CC1 + [H] (hydrogen atom) | 95.5
- C-H: [CH]1CC2CCC23CCCCCC3CN1 + [H] (hydrogen atom) | 93.2
- C-H: [CH]1CNCC2CCCCCC23CCC13 + [H] (hydrogen atom) | 99.7
- C-H: C1CCC2CNCC[C]3CCC32CC1 + [H] (hydrogen atom) | 94.7
- C-H: [CH]1CC23CCCCCC2CNCCC13 + [H] (hydrogen atom) | 100.8
- C-H: [CH]1CC2CCNCC3CCCCCC123 + [H] (hydrogen atom) | 100.7
- C-H: [CH]1CCCCC2CNCCC3CCC132 + [H] (hydrogen atom) | 97.9
- C-H: [CH]1CCCC2CNCCC3CCC32C1 + [H] (hydrogen atom) | 97.8